Conformers (calculated, gas phase, atoms numbered as in the SMILES, hydrogens last, machine-learned potential, ±0.004 eV)

**C#C[C@H]1C[C@H](C#C)C[C@H](OC)[C@H](F)C1**

conformer: shape | energy above the lowest (eV)
- 1: C8-C9-O10-C11 80° | 0.000
- 2: C8-C9-O10-C11 159° | 0.009
- 3: C8-C9-O10-C11 158° | 0.037
- 4: C8-C9-O10-C11 79° | 0.080
- 5: C8-C9-O10-C11 162° | 0.096

**C#C[C@H]1C[C@H](C#C)C[C@H](OC)[C@@H](F)C1**

- 1: C8-C9-O10-C11 87° | 0.000
- 2: C8-C9-O10-C11 151° | 0.002
- 3: C8-C9-O10-C11 149° | 0.026
- 4: C8-C9-O10-C11 85° | 0.041
- 5: C8-C9-O10-C11 90° | 0.057

**C#C[C@H]1C[C@H](C#C)C[C@@H](F)[C@H](OC)C1**

- 1: C9-C11-O12-C13 171° | 0.000
- 2: C9-C11-O12-C13 88° | 0.044
- 3: C9-C11-O12-C13 95° | 0.056
- 4: C9-C11-O12-C13 72° | 0.080

**CC#CCc1cccc(OC(C)=O)c1**

- 1: C3-C4-C5-C6 -89°; C8-C9-O10-C11 -119°; C9-O10-C11-C12 -180° | 0.000
- 2: C3-C4-C5-C6 -97°; C8-C9-O10-C11 -122°; C9-O10-C11-C12 179° | 0.000
- 3: C3-C4-C5-C6 89°; C8-C9-O10-C11 120°; C9-O10-C11-C12 180° | 0.000
- 4: C3-C4-C5-C6 91°; C8-C9-O10-C11 66°; C9-O10-C11-C12 180° | 0.004
- 5: C3-C4-C5-C6 -95°; C8-C9-O10-C11 -67°; C9-O10-C11-C12 179° | 0.004

**NC[C@H](CCF)N=O**

- 1: H9-N1-C2-C3 67°; N1-C2-C3-C4 53°; C2-C3-C4-C5 166°; C3-C4-C5-F6 -64°; C2-C3-N7-O8 -137° | 0.000
- 2: H9-N1-C2-C3 -72°; N1-C2-C3-C4 179°; C2-C3-C4-C5 167°; C3-C4-C5-F6 -66°; C2-C3-N7-O8 -138° | 0.005
- 3: H9-N1-C2-C3 75°; N1-C2-C3-C4 46°; C2-C3-C4-C5 58°; C3-C4-C5-F6 174°; C2-C3-N7-O8 7° | 0.031
- 4: H9-N1-C2-C3 54°; N1-C2-C3-C4 53°; C2-C3-C4-C5 166°; C3-C4-C5-F6 -65°; C2-C3-N7-O8 -133° | 0.033
- 5: H9-N1-C2-C3 54°; N1-C2-C3-C4 -172°; C2-C3-C4-C5 -54°; C3-C4-C5-F6 75°; C2-C3-N7-O8 -96° | 0.036

**Nc1ccc(Cc2ccccc2)cn1**

- 1: H15-N1-C2-C3 -164°; C4-C5-C6-C7 -62°; C5-C6-C7-C8 130° | 0.000
- 2: H15-N1-C2-C3 -164°; C4-C5-C6-C7 -61°; C5-C6-C7-C8 -63° | 0.001
- 3: H15-N1-C2-C3 29°; C4-C5-C6-C7 -62°; C5-C6-C7-C8 -67° | 0.001
- 4: H15-N1-C2-C3 -30°; C4-C5-C6-C7 -124°; C5-C6-C7-C8 -116° | 0.032
- 5: H15-N1-C2-C3 30°; C4-C5-C6-C7 -113°; C5-C6-C7-C8 -113° | 0.032